Calculated conformers (gas phase, atoms numbered as in the SMILES, hydrogens last, from a machine-learned potential, ±0.1 kcal/mol)

CC(=O)Nc1cc([N+](=O)[O-])ccc1O

conformer: shape, relative energy (kcal/mol)
- 1: C1-C2-N4-C5 -173°; C2-N4-C5-C6 144°; C6-C7-N8-O9 2°; C12-C13-O14-H22 -151°; hydrogen bond O14-H···O3 1.64 Å, 0.00
- 2: C1-C2-N4-C5 -170°; C2-N4-C5-C6 143°; C6-C7-N8-O9 -1°; C12-C13-O14-H22 -152°; hydrogen bond O14-H···O3 1.65 Å, 0.17
- 3: C1-C2-N4-C5 -178°; C2-N4-C5-C6 -1°; C6-C7-N8-O9 -1°; C12-C13-O14-H22 0°, 3.40
- 4: C1-C2-N4-C5 -179°; C2-N4-C5-C6 0°; C6-C7-N8-O9 1°; C12-C13-O14-H22 1°, 3.45
- 5: C1-C2-N4-C5 0°; C2-N4-C5-C6 -1°; C6-C7-N8-O9 1°; C12-C13-O14-H22 -1°, 7.30

COc1ccc(-c2cc(C(=O)O)on2)cc1

- 1: C1-O2-C3-C4 180°; C5-C6-C7-C8 -180°; C8-C9-C10-O11 0°; C9-C10-O12-H23 180°, 0.00
- 2: C1-O2-C3-C4 0°; C5-C6-C7-C8 180°; C8-C9-C10-O11 0°; C9-C10-O12-H23 -180°, 0.03
- 3: C1-O2-C3-C4 180°; C5-C6-C7-C8 0°; C8-C9-C10-O11 -180°; C9-C10-O12-H23 -180°, 0.40
- 4: C1-O2-C3-C4 -1°; C5-C6-C7-C8 1°; C8-C9-C10-O11 -180°; C9-C10-O12-H23 -180°, 0.41
- 5: C1-O2-C3-C4 0°; C5-C6-C7-C8 0°; C8-C9-C10-O11 0°; C9-C10-O12-H23 0°, 1.37

N[C@@H](COc1nnn[nH]1)C(F)F

- 1: H13-N1-C2-C3 -60°; N1-C2-C3-O4 62°; C2-C3-O4-C5 179°; C3-O4-C5-N6 -2°; N1-C2-C10-F11 176°, 0.00
- 2: H13-N1-C2-C3 173°; N1-C2-C3-O4 -69°; C2-C3-O4-C5 -77°; C3-O4-C5-N6 -3°; N1-C2-C10-F11 -63°, 0.10
- 3: H13-N1-C2-C3 56°; N1-C2-C3-O4 -64°; C2-C3-O4-C5 179°; C3-O4-C5-N6 0°; N1-C2-C10-F11 62°, 0.24
- 4: H13-N1-C2-C3 69°; N1-C2-C3-O4 -176°; C2-C3-O4-C5 74°; C3-O4-C5-N6 5°; N1-C2-C10-F11 -69°, 0.45
- 5: H13-N1-C2-C3 -179°; N1-C2-C3-O4 -59°; C2-C3-O4-C5 94°; C3-O4-C5-N6 13°; N1-C2-C10-F11 -60°, 0.74

CC(=O)[C@@H]1C(=O)OC[C@@H]1O

- 1: C1-C2-C4-C5 -61°; C8-C9-O10-H18 -164°; hydrogen bond O10-H···O3 1.95 Å, 0.00
- 2: C1-C2-C4-C5 -79°; C8-C9-O10-H18 -67°; hydrogen bond O10-H···O3 1.98 Å, 0.84
- 3: C1-C2-C4-C5 21°; C8-C9-O10-H18 75°, 4.12

CC(C)c1nncc2cc([Si](C)(C)C)ncc12

- 1: C1-C2-C4-N5 -24°; C9-C10-Si11-C12 119°, 0.00
- 2: C1-C2-C4-N5 117°; C9-C10-Si11-C12 -121°, 1.63
- 3: C1-C2-C4-N5 116°; C9-C10-Si11-C12 176°, 2.91

CO[C@@H]1C[C@]2(OC(F)(F)F)CCC[C@@H]2N1

- 1: C1-O2-C3-C4 -176°; C4-C5-O6-C7 -77°; C5-O6-C7-F8 36°, 0.00
- 2: C1-O2-C3-C4 -81°; C4-C5-O6-C7 -77°; C5-O6-C7-F8 36°, 0.23
- 3: C1-O2-C3-C4 -176°; C4-C5-O6-C7 42°; C5-O6-C7-F8 41°, 1.12
- 4: C1-O2-C3-C4 -170°; C4-C5-O6-C7 -56°; C5-O6-C7-F8 -156°, 1.60
- 5: C1-O2-C3-C4 -170°; C4-C5-O6-C7 46°; C5-O6-C7-F8 168°, 2.92